Calculated conformers (isolated molecules, atoms numbered as in the SMILES, hydrogens last, machine-learned potential, ±0.1 kcal/mol)

C#C[C@H]1CS[C@H](NC(C)=O)[C@H](OC(F)(F)F)C1:

conformer	shape	ΔE (kcal/mol)
1	S5-C6-N7-C8 157°; C6-N7-C8-C9 171°; C6-C11-O12-C13 129°; C11-O12-C13-F14 176°; C2 on C3 equatorial; N7 on C6 equatorial; O12 on C11 axial	0.00
2	S5-C6-N7-C8 127°; C6-N7-C8-C9 -177°; C6-C11-O12-C13 104°; C11-O12-C13-F14 -175°; C2 on C3 axial; N7 on C6 axial; O12 on C11 equatorial	2.42
3	S5-C6-N7-C8 81°; C6-N7-C8-C9 14°; C6-C11-O12-C13 135°; C11-O12-C13-F14 -65°; C2 on C3 equatorial; N7 on C6 equatorial; O12 on C11 axial	3.19
4	S5-C6-N7-C8 155°; C6-N7-C8-C9 176°; C6-C11-O12-C13 127°; C11-O12-C13-F14 -63°	4.15
5	S5-C6-N7-C8 161°; C6-N7-C8-C9 172°; C6-C11-O12-C13 129°; C11-O12-C13-F14 -63°	4.73

C#C[C@H]1CS[C@@H](NC(C)=O)[C@H](OC(F)(F)F)C1:

conformer	shape	ΔE (kcal/mol)
1	S5-C6-N7-C8 -159°; C6-N7-C8-C9 169°; C6-C11-O12-C13 106°; C11-O12-C13-F14 -60°; C2 on C3 equatorial; N7 on C6 axial; O12 on C11 axial	0.00
2	S5-C6-N7-C8 -159°; C6-N7-C8-C9 170°; C6-C11-O12-C13 105°; C11-O12-C13-F14 -179°; C2 on C3 equatorial; N7 on C6 axial; O12 on C11 axial	0.00
3	S5-C6-N7-C8 -117°; C6-N7-C8-C9 -174°; C6-C11-O12-C13 127°; C11-O12-C13-F14 -61°; C2 on C3 axial; N7 on C6 equatorial; O12 on C11 equatorial	0.20
4	S5-C6-N7-C8 -131°; C6-N7-C8-C9 6°; C6-C11-O12-C13 130°; C11-O12-C13-F14 179°; C2 on C3 axial; N7 on C6 equatorial; O12 on C11 equatorial	2.87
5	S5-C6-N7-C8 -76°; C6-N7-C8-C9 -19°; C6-C11-O12-C13 101°; C11-O12-C13-F14 -177°; C2 on C3 equatorial; N7 on C6 axial; O12 on C11 axial	3.07

C#C[C@H]1CS[C@@H](NC(C)=O)[C@@H](OC(F)(F)F)C1:

conformer	shape	ΔE (kcal/mol)
1	S5-C6-N7-C8 -94°; C6-N7-C8-C9 -179°; C6-C11-O12-C13 -100°; C11-O12-C13-F14 57°; C2 on C3 equatorial; N7 on C6 axial; O12 on C11 equatorial	0.00
2	S5-C6-N7-C8 -126°; C6-N7-C8-C9 179°; C6-C11-O12-C13 -105°; C11-O12-C13-F14 175°; C2 on C3 equatorial; N7 on C6 axial; O12 on C11 equatorial	0.03
3	S5-C6-N7-C8 -121°; C6-N7-C8-C9 177°; C6-C11-O12-C13 -105°; C11-O12-C13-F14 56°; C2 on C3 equatorial; N7 on C6 axial; O12 on C11 equatorial	0.04
4	S5-C6-N7-C8 -88°; C6-N7-C8-C9 -173°; C6-C11-O12-C13 -73°; C11-O12-C13-F14 -49°; C2 on C3 equatorial; N7 on C6 axial; O12 on C11 equatorial	0.39
5	S5-C6-N7-C8 -80°; C6-N7-C8-C9 -7°; C6-C11-O12-C13 -96°; C11-O12-C13-F14 -62°; C2 on C3 equatorial; N7 on C6 axial; O12 on C11 equatorial	1.65

FC(F)(F)O[C@H]1NS[C@H]2OCC[C@H]12:

conformer	shape	ΔE (kcal/mol)
1	F1-C2-O5-C6 67°; C2-O5-C6-N7 89°	0.00
2	F1-C2-O5-C6 46°; C2-O5-C6-N7 -81°	2.75
3	F1-C2-O5-C6 -44°; C2-O5-C6-N7 -32°	3.19
4	F1-C2-O5-C6 -63°; C2-O5-C6-N7 142°	3.30

FC(F)(F)O[C@H]1NS[C@H]2OCC[C@@H]12:

conformer	shape	ΔE (kcal/mol)
1	F1-C2-O5-C6 177°; C2-O5-C6-N7 144°	0.00
2	F1-C2-O5-C6 -54°; C2-O5-C6-N7 93°	1.30
3	F1-C2-O5-C6 65°; C2-O5-C6-N7 94°	1.33
4	F1-C2-O5-C6 -55°; C2-O5-C6-N7 92°	3.20
5	F1-C2-O5-C6 -63°; C2-O5-C6-N7 146°	3.88

FC(F)(F)O[C@H]1NS[C@@H]2OCC[C@H]21:

conformer	shape	ΔE (kcal/mol)
1	F1-C2-O5-C6 -175°; C2-O5-C6-N7 92°	0.00
2	F1-C2-O5-C6 179°; C2-O5-C6-N7 128°	0.28
3	F1-C2-O5-C6 -84°; C2-O5-C6-N7 59°	1.96
4	F1-C2-O5-C6 64°; C2-O5-C6-N7 94°	2.10